**Computed conformers (isolated molecules, atoms numbered as in the SMILES, hydrogens last, ±0.004 eV)**

C(=C/[C@H]1O[C@H]2CCCNCN[C@H]12)/c1ccccc1:

| conformer | shape | ΔE (eV) |
| --- | --- | --- |
| 1 | C1-C2-C3-O4 146°; C2-C1-C13-C14 39° | 0.000 |
| 2 | C1-C2-C3-O4 95°; C2-C1-C13-C14 -36° | 0.042 |
| 3 | C1-C2-C3-O4 -53°; C2-C1-C13-C14 -125° | 0.170 |
| 4 | C1-C2-C3-O4 -155°; C2-C1-C13-C14 -69° | 0.182 |
| 5 | C1-C2-C3-O4 144°; C2-C1-C13-C14 30° | 0.200 |

C(=C/[C@H]1O[C@@H]2CCCNCN[C@H]12)/c1ccccc1:

| conformer | shape | ΔE (eV) |
| --- | --- | --- |
| 1 | C1-C2-C3-O4 146°; C2-C1-C13-C14 -143° | 0.000 |
| 2 | C1-C2-C3-O4 -149°; C2-C1-C13-C14 -29° | 0.076 |
| 3 | C1-C2-C3-O4 -162°; C2-C1-C13-C14 -66° | 0.088 |

C(=C/[C@H]1OCC[C@@H]2[C@H]3SCCC[C@@]123)/c1cccc2cnccc12:

| conformer | shape | ΔE (eV) |
| --- | --- | --- |
| 1 | C1-C2-C3-O4 92°; C2-C1-C14-C15 -43° | 0.000 |
| 2 | C1-C2-C3-O4 95°; C2-C1-C14-C15 -46° | 0.047 |
| 3 | C1-C2-C3-O4 142°; C2-C1-C14-C15 -68° | 0.076 |
| 4 | C1-C2-C3-O4 142°; C2-C1-C14-C15 56° | 0.081 |
| 5 | C1-C2-C3-O4 91°; C2-C1-C14-C15 -42° | 0.087 |

C(=C/[C@H]1OCC[C@H]2NCCC[C@H]21)/c1ccnnc1:

| conformer | shape | ΔE (eV) |
| --- | --- | --- |
| 1 | C1-C2-C3-O4 141°; C2-C1-C13-C14 127°; C2 on C3 equatorial; N8 on C7 equatorial; C11 on C12 axial; C6 on C7 axial; C3 on C12 equatorial | 0.000 |
| 2 | C1-C2-C3-O4 146°; C2-C1-C13-C14 86°; C2 on C3 equatorial; N8 on C7 equatorial; C11 on C12 axial; C6 on C7 axial; C3 on C12 equatorial | 0.014 |
| 3 | C1-C2-C3-O4 -2°; C2-C1-C13-C14 130°; C2 on C3 equatorial; N8 on C7 equatorial; C11 on C12 axial; C6 on C7 axial; C3 on C12 equatorial | 0.034 |
| 4 | C1-C2-C3-O4 -4°; C2-C1-C13-C14 -48°; C2 on C3 equatorial; N8 on C7 equatorial; C11 on C12 axial; C6 on C7 axial; C3 on C12 equatorial | 0.043 |
| 5 | C1-C2-C3-O4 -14°; C2-C1-C13-C14 -117°; C2 on C3 equatorial; N8 on C7 equatorial; C11 on C12 axial; C6 on C7 axial; C3 on C12 equatorial | 0.050 |